Computed proton affinities (isolated molecules, 298.15 K, ±0.02 eV):

c1nc(C2CC2)co1

| ion formed | atom | proton affinity (eV) |
| --- | --- | --- |
| c1[nH+]c(C2CC2)co1 | N | 9.356 |

O=C(CCF)NO

| ion formed | atom | proton affinity (eV) |
| --- | --- | --- |
| ONC(=[OH+])CCF | O | 8.831 |

CC(C)CNS(=O)(=O)CBr

| ion formed | atom | proton affinity (eV) |
| --- | --- | --- |
| CC(C)CNS(=O)(=[OH+])CBr | O | 8.317 |

O=S(=O)(c1ccccc1)c1ccnnc1

| ion formed | atom | proton affinity (eV) |
| --- | --- | --- |
| O=S(=O)(c1ccccc1)c1ccn[nH+]c1 | N | 9.353 |
| O=S(=O)(c1ccccc1)c1cc[nH+]nc1 | N | 9.345 |
| O=S(=[OH+])(c1ccccc1)c1ccnnc1 | O | 8.231 |

NCc1ccc(C(F)(F)F)nn1

| ion formed | atom | proton affinity (eV) |
| --- | --- | --- |
| NCc1ccc(C(F)(F)F)n[nH+]1 | N | 9.622 |
| [NH3+]Cc1ccc(C(F)(F)F)nn1 | N | 9.412 |
| NCc1ccc(C(F)(F)F)[nH+]n1 | N | 9.316 |

OCc1ccc(Br)cc1

| ion formed | atom | proton affinity (eV) |
| --- | --- | --- |
| [OH2+]Cc1ccc(Br)cc1 | O | 8.170 |

COC(=O)C(C)=C=O

| ion formed | atom | proton affinity (eV) |
| --- | --- | --- |
| COC(=[OH+])C(C)=C=O | O | 8.742 |
| C[OH+]C(=O)C(C)=C=O | O | 7.692 |
| COC(=O)C(C)=C=[OH+] | O | 6.896 |